## Computed heats of reaction (gas phase, 298.15 K, ±0.4 to 1 kcal/mol)

reaction	heat of reaction (kcal/mol)
CSCC(C)Cl ⇌ CC=CSC + Cl	15.0
CSCC(C)Cl + ClCl ⇌ CC(Cl)CSCCl + Cl	-27.1
CSCC(C)Cl ⇌ C=CCSC + Cl	16.8
CSCC(C)Cl + C ⇌ CCCl + CCSC	5.8
CSCC(C)Cl + C ⇌ CC(C)Cl + CSC	3.0
CSCC(C)Cl + ClCl ⇌ CSC(Cl)C(C)Cl + Cl	-27.6
CSCC(C)Cl + OO ⇌ CC(Cl)CS(C)=O + O	-51.6
CSCC(C)Cl + O ⇌ CSCC(C)O + Cl	3.3
C[Si](C)(C)C(Cl)Cc1ccc(C(F)(F)F)cc1 + ClCl ⇌ C[Si](C)(C)C(Cl)(Cl)Cc1ccc(C(F)(F)F)cc1 + Cl	-28.6
C[Si](C)(C)C(Cl)Cc1ccc(C(F)(F)F)cc1 + O[N+](=O)[O-] ⇌ C[Si](C)(C)C(Cl)Cc1ccc(C(F)(F)F)cc1[N+](=O)[O-] + O	-27.6
C[Si](C)(C)C(Cl)Cc1ccc(C(F)(F)F)cc1 ⇌ C[Si](C)(C)C=Cc1ccc(C(F)(F)F)cc1 + Cl	11.0
C[Si](C)(C)C(Cl)Cc1ccc(C(F)(F)F)cc1 + ClCl ⇌ C[Si](C)(C)C(Cl)Cc1ccc(C(F)(F)F)c(Cl)c1 + Cl	-26.4
C[Si](C)(C)C(Cl)Cc1ccc(C(F)(F)F)cc1 + O ⇌ C[Si](C)(C)C(O)Cc1ccc(C(F)(F)F)cc1 + Cl	7.6
C[Si](C)(C)C(Cl)Cc1ccc(C(F)(F)F)cc1 + O[N+](=O)[O-] ⇌ C[Si](C)(C)C(Cl)Cc1ccc(C(F)(F)F)c([N+](=O)[O-])c1 + O	-22.4
C[Si](C)(C)C(Cl)Cc1ccc(C(F)(F)F)cc1 + C ⇌ Cc1ccc(CC(Cl)[Si](C)(C)C)cc1 + FC(F)F	5.2
C[Si](C)(C)C(Cl)Cc1ccc(C(F)(F)F)cc1 + ClCl ⇌ C[Si](C)(C)C(Cl)Cc1ccc(C(F)(F)F)cc1Cl + Cl	-29.8
C[Si](C)(C)C(Cl)Cc1ccc(Cl)cc1 + O[N+](=O)[O-] ⇌ C[Si](C)(C)C(Cl)Cc1ccc(Cl)cc1[N+](=O)[O-] + O	-28.0
C[Si](C)(C)C(Cl)Cc1ccc(Cl)cc1 + ClCl ⇌ C[Si](C)(CCl)C(Cl)Cc1ccc(Cl)cc1 + Cl	-25.7
C[Si](C)(C)C(Cl)Cc1ccc(Cl)cc1 + ClCl ⇌ C[Si](C)(C)C(Cl)C(Cl)c1ccc(Cl)cc1 + Cl	-28.6
C[Si](C)(C)C(Cl)Cc1ccc(Cl)cc1 + C ⇌ CCc1ccc(Cl)cc1 + C[Si](C)(C)CCl	4.5
C[Si](C)(C)C(Cl)Cc1ccc(Cl)cc1 + ClCl ⇌ C[Si](C)(C)C(Cl)Cc1ccc(Cl)cc1Cl + Cl	-29.9
C[Si](C)(C)C(Cl)Cc1ccc(Cl)cc1 + C ⇌ CC(Cl)[Si](C)(C)C + Cc1ccc(Cl)cc1	3.0
C[Si](C)(C)C(Cl)Cc1ccc(Cl)cc1 + O ⇌ C[Si](C)(C)C(O)Cc1ccc(Cl)cc1 + Cl	7.7
C[Si](C)(C)C(Cl)Cc1ccc(Cl)cc1 + O[N+](=O)[O-] ⇌ C[Si](C)(C)C(Cl)Cc1ccc(Cl)c([N+](=O)[O-])c1 + O	-23.7
C[Si](C)(C)C(Cl)Cc1ccc([N+](=O)[O-])cc1 + ClCl ⇌ C[Si](C)(C)C(Cl)(Cl)Cc1ccc([N+](=O)[O-])cc1 + Cl	-28.5
C[Si](C)(C)C(Cl)Cc1ccc([N+](=O)[O-])cc1 + O[N+](=O)[O-] ⇌ C[Si](C)(C)C(Cl)Cc1ccc([N+](=O)[O-])cc1[N+](=O)[O-] + O	-26.5
C[Si](C)(C)C(Cl)Cc1ccc([N+](=O)[O-])cc1 + ClCl ⇌ C[Si](C)(C)C(Cl)Cc1ccc([N+](=O)[O-])cc1Cl + Cl	-29.2
C[Si](C)(C)C(Cl)Cc1ccc([N+](=O)[O-])cc1 + 3 [H][H] ⇌ C[Si](C)(C)C(Cl)Cc1ccc(N)cc1 + 2 O	-109.1
C[Si](C)(C)C(Cl)Cc1ccc([N+](=O)[O-])cc1 + O[N+](=O)[O-] ⇌ C[Si](C)(C)C(Cl)Cc1ccc([N+](=O)[O-])c([N+](=O)[O-])c1 + O	-19.5
C[Si](C)(C)C(Cl)Cc1ccc([N+](=O)[O-])cc1 + O ⇌ C[Si](C)(C)C(O)Cc1ccc([N+](=O)[O-])cc1 + Cl	7.8
C[Si](C)(C)C(Cl)Cc1ccc([N+](=O)[O-])cc1 + ClCl ⇌ C[Si](C)(C)C(Cl)C(Cl)c1ccc([N+](=O)[O-])cc1 + Cl	-27.7
C[Si](C)(C)C(Cl)Cc1ccc([N+](=O)[O-])cc1 ⇌ C[Si](C)(C)C=Cc1ccc([N+](=O)[O-])cc1 + Cl	11.1